Calculated geometry (isolated molecules, Å, at the energy minimum):

35
C11H14ClF3N2O4
C -1.492 -0.466 0.192
H 2.532 -2.093 -0.360
F -0.063 4.225 0.321
H 1.418 -3.079 1.471
Cl -0.736 -3.384 0.651
C -0.298 2.056 -0.551
N 2.314 0.319 -0.561
C 0.565 -1.103 1.488
H -1.359 2.237 -0.712
H -4.057 -0.207 0.625
H 0.992 1.500 -2.265
F 1.697 3.320 -0.533
O -2.030 -0.513 -0.882
O 2.728 0.642 0.538
H 1.528 -0.734 1.836
H 0.870 1.712 1.269
C 0.365 3.403 -0.644
H 1.225 -1.369 -2.323
H -0.088 -1.221 2.348
H -3.611 -1.923 0.693
H 1.460 -3.328 -1.029
H -0.590 0.707 -2.243
O -2.151 -0.612 1.350
C 0.226 1.066 -1.627
C 1.479 -2.359 -0.538
C 0.802 -2.462 0.822
F 0.105 3.995 -1.817
H -3.925 -1.028 2.208
N 0.811 -1.387 -1.402
O 3.008 0.235 -1.561
C -0.022 -0.105 0.489
H -0.873 1.628 1.533
C -0.074 1.396 0.835
C 0.775 -0.104 -0.821
C -3.531 -0.964 1.200
SMILES: COC(=O)[C@@]12C[C@@H](Cl)CN[C@@]1([N+](=O)[O-])C[C@H](C(F)(F)F)C2

35
C11H14ClF3N2O4
C -1.644 -1.191 0.657
O 0.911 2.648 0.291
H -1.620 -1.791 1.564
C 1.914 -0.188 -0.178
Cl 4.193 -0.529 1.229
H -0.541 -1.794 -1.152
C 2.408 -0.570 1.205
C -0.044 0.632 -1.521
H -0.049 0.673 2.995
C -2.867 -1.635 -0.098
C -0.345 -1.414 -0.151
N -0.069 2.216 0.880
O 0.683 0.192 -2.551
H 0.286 -2.142 0.351
H 0.374 1.815 -3.808
C 0.294 0.732 -3.823
C -0.225 0.694 0.984
H 2.225 1.391 2.057
N 0.406 0.257 2.193
F -3.986 -1.388 0.593
H 0.982 0.302 -4.541
H 2.185 0.075 3.243
O -0.951 1.417 -1.630
H 2.226 -0.933 -0.908
F -2.988 -1.020 -1.281
F -2.832 -2.953 -0.344
C 0.384 -0.045 -0.224
H 2.373 0.760 -0.454
C 1.860 0.377 2.250
C -1.693 0.301 1.012
O -0.875 2.890 1.497
H -0.731 0.450 -4.050
H -2.236 0.870 0.262
H 2.130 -1.589 1.466
H -2.138 0.487 1.986
SMILES: COC(=O)[C@@]12C[C@@H](Cl)CN[C@]1([N+](=O)[O-])C[C@@H](C(F)(F)F)C2